**Vibrations, calculated (gas phase, harmonic)**

O=C(O)CCC(=O)/C=C/c1ccc(Cl)cc1, C12H11ClO3

Vibrational wavenumbers, cm⁻¹: 16, 17, 40, 51, 69, 88, 107, 172, 188, 220, 252, 294, 331, 345, 407, 413, 476, 487, 505, 528, 548, 622, 643, 655, 668, 711, 718, 811, 831, 835, 838, 872, 912, 965, 971, 983, 1000, 1016, 1033, 1060, 1112, 1122, 1129, 1165, 1198, 1219, 1225, 1260, 1298, 1321, 1325, 1335, 1345, 1401, 1435, 1438, 1451, 1462, 1531, 1612, 1642, 1670, 1752, 1817, 3044, 3069, 3093, 3130, 3158, 3176, 3186, 3196, 3215, 3216, 3771
Zero-point energy: 540 kJ/mol
Entropy at 298.15 K (vibrations below 60 cm^-1 counted as 60): 529.9 J/(mol K)
Rotational constants (GHz): 1.941, 0.127, 0.125

O=C/C=C\C(=O)CC(=O)O, C6H6O4

Vibrational wavenumbers, cm⁻¹: 8, 29, 62, 78, 137, 194, 277, 308, 364, 413, 514, 529, 585, 659, 665, 720, 809, 833, 915, 966, 1012, 1027, 1094, 1150, 1164, 1232, 1246, 1303, 1385, 1408, 1443, 1450, 1659, 1730, 1755, 1816, 3058, 3066, 3134, 3168, 3186, 3766
Zero-point energy: 301 kJ/mol
Entropy at 298.15 K (vibrations below 60 cm^-1 counted as 60): 426.1 J/(mol K)
Rotational constants (GHz): 3.567, 0.601, 0.553

O=C/C=C\C(=O)CC(F)(F)F, C6H5F3O2

Vibrational wavenumbers, cm⁻¹: 24, 32, 80, 92, 133, 198, 251, 320, 342, 357, 412, 502, 542, 553, 596, 685, 716, 812, 840, 876, 952, 1010, 1024, 1067, 1102, 1191, 1205, 1232, 1289, 1310, 1375, 1390, 1444, 1468, 1657, 1734, 1751, 3047, 3081, 3158, 3174, 3191
Zero-point energy: 276 kJ/mol
Entropy at 298.15 K (vibrations below 60 cm^-1 counted as 60): 433.5 J/(mol K)
Rotational constants (GHz): 2.328, 0.546, 0.521